Electron affinities of radicals, computed (gas phase, 298.15 K, ±2 kJ/mol):

radical: anion, electron affinity (kJ/mol)
N#C[C]1CCCC1C(F)(F)F: N#C[C-]1CCCC1C(F)(F)F, 167.0
[CH2]S(=O)COC(=S)CC(C)C: [CH2-]S(=O)COC(=S)CC(C)C, 211.3
CC(C)CC(=S)O[CH]S(C)=O: CC(C)CC(=S)O[CH-]S(C)=O, 220.8
COS(=O)(=O)c1cccc([NH])c1: COS(=O)(=O)c1cccc([NH-])c1, 226.4
CS(=O)(=O)c1ncc(S(=O)(=O)[CH]NN)o1: CS(=O)(=O)c1ncc(S(=O)(=O)[CH-]NN)o1, 238.0
N#CC(=O)[C]1CO1: N#CC(=O)[C-]1CO1, 239.0
[CH2]S(=O)(=O)c1ncc(S(=O)(=O)CNN)o1: [CH2-]S(=O)(=O)c1ncc(S(=O)(=O)CNN)o1, 319.4
[NH]C(=O)c1ccc([N+](=O)[O-])cc1CO: [NH-]C(=O)c1ccc([N+](=O)[O-])cc1CO, 382.2